Molecules relaxed and distorted, computed positions (Å). Atoms in the order of the SMILES, hydrogens last

**Nc1ccc(/C=C\COO)cc1**

Relaxed:
{"atoms": ["N", "C", "C", "C", "C", "C", "C", "C", "O", "O", "C", "C", "H", "H", "H", "H", "H", "H", "H", "H", "H", "H", "H"],
 "positions": [[3.83, -1.14, 0.31], [2.47, -0.99, 0.02], [1.91, -1.59, -1.11], [0.55, -1.49, -1.35], [-0.29, -0.77, -0.5], [-1.72, -0.68, -0.82], [-2.56, 0.34, -0.59], [-2.17, 1.65, 0.02], [-2.41, 1.55, 1.42], [-2.02, 2.83, 1.98], [0.27, -0.19, 0.64], [1.63, -0.3, 0.9], [4.41, -1.3, -0.5], [4.21, -0.41, 0.89], [2.55, -2.15, -1.78], [0.14, -1.97, -2.23], [-2.13, -1.55, -1.34], [-3.59, 0.22, -0.88], [-1.12, 1.87, -0.15], [-2.78, 2.46, -0.39], [-2.87, 3.14, 2.3], [-0.36, 0.32, 1.36], [2.05, 0.15, 1.79]]}

0.47 eV higher:
{"atoms": ["N", "C", "C", "C", "C", "C", "C", "C", "O", "O", "C", "C", "H", "H", "H", "H", "H", "H", "H", "H", "H", "H", "H"],
 "positions": [[3.83, -1.14, 0.31], [2.58, -1.0, 0.04], [1.91, -1.59, -1.11], [0.55, -1.49, -1.35], [-0.29, -0.77, -0.5], [-1.72, -0.68, -0.82], [-2.56, 0.34, -0.59], [-2.17, 1.65, 0.02], [-2.41, 1.55, 1.42], [-2.02, 2.83, 1.98], [0.27, -0.19, 0.64], [1.63, -0.3, 0.9], [4.41, -1.3, -0.5], [4.21, -0.41, 0.89], [2.55, -2.15, -1.78], [0.14, -1.97, -2.23], [-2.13, -1.55, -1.34], [-3.59, 0.22, -0.88], [-1.12, 1.87, -0.15], [-2.78, 2.46, -0.39], [-2.87, 3.14, 2.3], [-0.36, 0.32, 1.36], [2.05, 0.15, 1.79]]}

**C[C@H]1CCC=C[C@H]1S(C)(=O)=O**

Relaxed:
{"atoms": ["C", "C", "C", "C", "C", "C", "C", "S", "C", "O", "O", "H", "H", "H", "H", "H", "H", "H", "H", "H", "H", "H", "H", "H", "H"],
 "positions": [[0.58, 0.8, -1.47], [-0.7, 0.12, -0.99], [-0.78, -1.32, -1.5], [0.38, -2.17, -0.97], [0.55, -1.98, 0.51], [-0.02, -0.98, 1.19], [-0.88, 0.06, 0.53], [-0.76, 1.63, 1.38], [0.96, 1.98, 1.62], [-1.31, 2.64, 0.52], [-1.32, 1.43, 2.69], [0.54, 1.87, -1.3], [0.7, 0.64, -2.54], [1.46, 0.4, -0.97], [-1.55, 0.68, -1.39], [-1.72, -1.76, -1.19], [-0.77, -1.32, -2.59], [0.19, -3.22, -1.18], [1.31, -1.92, -1.48], [1.15, -2.7, 1.05], [0.08, -0.92, 2.27], [-1.93, -0.16, 0.75], [0.97, 2.91, 2.19], [1.41, 1.18, 2.2], [1.45, 2.11, 0.67]]}

0.67 eV higher:
{"atoms": ["C", "C", "C", "C", "C", "C", "C", "S", "C", "O", "O", "H", "H", "H", "H", "H", "H", "H", "H", "H", "H", "H", "H", "H", "H"],
 "positions": [[0.6, 0.83, -1.47], [-0.67, 0.13, -1.01], [-0.78, -1.3, -1.51], [0.39, -2.16, -0.96], [0.57, -1.99, 0.52], [-0.03, -0.97, 1.15], [-0.87, 0.07, 0.52], [-0.7, 1.6, 1.39], [0.95, 1.96, 1.65], [-1.31, 2.69, 0.48], [-1.29, 1.43, 2.69], [0.54, 1.87, -1.33], [0.72, 0.66, -2.54], [1.45, 0.42, -0.94], [-1.54, 0.7, -1.39], [-1.72, -1.78, -1.16], [-0.79, -1.32, -2.62], [0.19, -3.2, -1.15], [1.32, -1.93, -1.47], [1.16, -2.71, 1.01], [0.03, -0.9, 2.31], [-1.93, -0.14, 0.74], [0.95, 2.88, 2.16], [1.39, 1.18, 2.22], [1.47, 2.11, 0.65]]}

**C=C/C=C(/C=O)CCl**

0.37 eV higher:
{"atoms": ["C", "C", "C", "C", "C", "O", "C", "Cl", "H", "H", "H", "H", "H", "H", "H"],
 "positions": [[-1.37, 0.41, -2.44], [-1.04, 0.08, -1.14], [0.34, 0.21, -0.63], [0.64, -0.1, 0.64], [2.04, 0.17, 1.01], [2.52, -0.15, 2.14], [-0.28, -0.7, 1.67], [-1.27, 0.55, 2.45], [-2.34, 0.28, -2.81], [-0.58, 0.77, -3.11], [-1.84, -0.29, -0.48], [1.0, 0.63, -1.29], [2.71, 0.59, 0.26], [0.33, -1.13, 2.45], [-0.94, -1.45, 1.26]]}

Relaxed:
{"atoms": ["C", "C", "C", "C", "C", "O", "C", "Cl", "H", "H", "H", "H", "H", "H", "H"],
 "positions": [[-1.35, 0.42, -2.42], [-1.05, 0.08, -1.15], [0.28, 0.22, -0.61], [0.66, -0.11, 0.64], [2.06, 0.14, 1.03], [2.52, -0.13, 2.11], [-0.24, -0.7, 1.67], [-1.26, 0.57, 2.43], [-2.35, 0.32, -2.8], [-0.59, 0.81, -3.08], [-1.83, -0.29, -0.5], [1.03, 0.65, -1.27], [2.68, 0.6, 0.24], [0.34, -1.15, 2.47], [-0.92, -1.43, 1.25]]}

**C#C/C=C/OCC(=C)c1ccc(C)cc1**

Relaxed:
{"atoms": ["C", "C", "C", "C", "O", "C", "C", "C", "C", "C", "C", "C", "C", "C", "C", "H", "H", "H", "H", "H", "H", "H", "H", "H", "H", "H", "H", "H", "H"],
 "positions": [[2.54, -5.68, -1.37], [1.75, -4.79, -1.15], [0.81, -3.76, -0.85], [0.94, -2.54, -1.41], [0.13, -1.48, -1.23], [-0.95, -1.65, -0.32], [-1.69, -0.35, -0.21], [-3.0, -0.33, -0.43], [-0.92, 0.85, 0.2], [0.23, 0.74, 0.99], [0.92, 1.87, 1.39], [0.51, 3.15, 1.01], [1.29, 4.37, 1.41], [-0.63, 3.25, 0.21], [-1.33, 2.12, -0.19], [3.23, -6.45, -1.58], [0.01, -4.0, -0.18], [1.74, -2.32, -2.1], [-1.62, -2.43, -0.69], [-0.55, -1.97, 0.64], [-3.53, -1.22, -0.75], [-3.59, 0.57, -0.28], [0.59, -0.23, 1.3], [1.8, 1.76, 2.01], [1.78, 4.22, 2.37], [0.64, 5.24, 1.49], [2.05, 4.6, 0.67], [-0.97, 4.23, -0.11], [-2.19, 2.23, -0.84]]}

0.59 eV higher:
{"atoms": ["C", "C", "C", "C", "O", "C", "C", "C", "C", "C", "C", "C", "C", "C", "C", "H", "H", "H", "H", "H", "H", "H", "H", "H", "H", "H", "H", "H", "H"],
 "positions": [[2.53, -5.67, -1.39], [1.73, -4.75, -1.13], [0.79, -3.74, -0.85], [0.98, -2.51, -1.39], [0.13, -1.48, -1.22], [-0.93, -1.66, -0.3], [-1.67, -0.36, -0.22], [-3.01, -0.33, -0.45], [-0.92, 0.84, 0.18], [0.21, 0.77, 1.0], [0.95, 1.86, 1.39], [0.5, 3.12, 1.04], [1.3, 4.35, 1.38], [-0.65, 3.28, 0.18], [-1.31, 2.14, -0.19], [3.24, -6.47, -1.58], [0.01, -4.01, -0.18], [1.76, -2.3, -2.08], [-1.59, -2.46, -0.69], [-0.54, -1.94, 0.63], [-3.51, -1.22, -0.71], [-3.63, 0.58, -0.28], [0.6, -0.24, 1.26], [1.81, 1.77, 2.01], [1.79, 4.22, 2.4], [0.64, 5.26, 1.48], [2.05, 4.6, 0.71], [-0.92, 4.23, -0.1], [-2.2, 2.25, -0.84]]}

**CO[C@H]1C(=O)OC[C@H]1CCl**

1.64 eV higher:
{"atoms": ["C", "O", "C", "C", "O", "O", "C", "C", "C", "Cl", "H", "H", "H", "H", "H", "H", "H", "H", "H"],
 "positions": [[2.53, -0.68, 1.03], [1.21, -0.86, 0.22], [0.24, 0.07, 0.57], [0.52, 1.41, -0.07], [1.48, 2.01, -0.31], [-0.68, 1.99, -0.45], [-1.75, 0.99, -0.02], [-1.04, -0.37, -0.06], [-0.94, -1.01, -1.41], [-2.56, -1.37, -2.09], [2.19, -0.79, 2.06], [2.9, 0.23, 0.79], [3.04, -1.37, 0.72], [0.18, 0.15, 1.68], [-2.22, 1.29, 0.92], [-2.53, 1.15, -0.8], [-1.61, -1.04, 0.62], [-0.49, -0.29, -2.12], [-0.37, -1.88, -1.38]]}

Relaxed:
{"atoms": ["C", "O", "C", "C", "O", "O", "C", "C", "C", "Cl", "H", "H", "H", "H", "H", "H", "H", "H", "H"],
 "positions": [[2.44, -0.67, 0.99], [1.25, -0.86, 0.24], [0.26, 0.06, 0.55], [0.47, 1.45, -0.06], [1.5, 2.02, -0.26], [-0.74, 1.98, -0.37], [-1.78, 1.04, -0.05], [-1.1, -0.33, -0.02], [-0.95, -0.93, -1.4], [-2.54, -1.35, -2.08], [2.23, -0.76, 2.06], [2.9, 0.29, 0.78], [3.12, -1.47, 0.7], [0.17, 0.2, 1.64], [-2.21, 1.3, 0.92], [-2.54, 1.12, -0.82], [-1.64, -1.02, 0.63], [-0.48, -0.23, -2.09], [-0.36, -1.84, -1.36]]}

**O=C(C[N+](=O)[O-])/N=C/F**

1.39 eV higher:
{"atoms": ["O", "C", "C", "N", "O", "O", "N", "C", "F", "H", "H", "H"],
 "positions": [[-1.12, -1.61, -0.86], [-0.38, -0.66, -0.71], [-1.05, 0.76, -0.51], [-0.45, 1.38, 0.75], [-0.26, 0.7, 1.65], [-0.29, 2.62, 0.71], [0.88, -0.72, -0.8], [1.65, -1.26, 0.18], [2.86, -1.29, 0.09], [-2.09, 0.66, -0.32], [-0.82, 1.33, -1.34], [1.16, -1.7, 1.07]]}

Relaxed:
{"atoms": ["O", "C", "C", "N", "O", "O", "N", "C", "F", "H", "H", "H"],
 "positions": [[-1.12, -1.63, -0.89], [-0.44, -0.67, -0.68], [-1.04, 0.71, -0.5], [-0.49, 1.37, 0.73], [-0.26, 0.63, 1.68], [-0.34, 2.57, 0.71], [0.96, -0.67, -0.73], [1.59, -1.25, 0.18], [2.9, -1.31, 0.13], [-2.11, 0.62, -0.34], [-0.82, 1.37, -1.34], [1.18, -1.73, 1.06]]}

**C=CCN/C=C/[SiH3]**

Relaxed:
{"atoms": ["C", "C", "C", "N", "C", "C", "Si", "H", "H", "H", "H", "H", "H", "H", "H", "H", "H", "H"],
 "positions": [[-1.43, 0.14, 3.33], [-0.5, 0.63, 2.53], [-0.1, -0.01, 1.23], [-0.31, 0.91, 0.14], [0.04, 0.55, -1.14], [0.77, -0.53, -1.52], [1.2, -0.8, -3.28], [-1.68, 0.63, 4.26], [-1.96, -0.77, 3.09], [0.02, 1.54, 2.79], [-0.64, -0.95, 1.09], [0.97, -0.25, 1.26], [-1.12, 1.49, 0.22], [-0.32, 1.25, -1.89], [1.09, -1.22, -0.75], [2.66, -0.75, -3.51], [0.56, 0.26, -4.08], [0.74, -2.11, -3.76]]}

10.61 eV higher:
{"atoms": ["C", "C", "C", "N", "C", "C", "Si", "H", "H", "H", "H", "H", "H", "H", "H", "H", "H", "H"],
 "positions": [[-1.25, 0.17, 3.42], [-0.68, 0.55, 2.63], [-0.06, 0.02, 1.21], [-0.21, 0.88, 0.1], [-0.13, 0.6, -1.31], [0.67, -0.49, -1.59], [1.25, -0.85, -3.35], [-1.55, 0.44, 4.43], [-1.99, -0.83, 2.99], [-0.12, 1.45, 2.74], [-0.64, -0.83, 0.88], [0.87, -0.31, 1.28], [-1.15, 1.65, 0.1], [-0.45, 1.18, -1.71], [1.14, -1.22, -0.84], [2.63, -0.77, -3.51], [0.44, 0.27, -4.2], [0.8, -2.07, -3.8]]}

**CS/C=C/[C@H](O)Br**

3.76 eV higher:
{"atoms": ["C", "S", "C", "C", "C", "O", "Br", "H", "H", "H", "H", "H", "H", "H"],
 "positions": [[0.02, -1.89, -2.42], [0.81, -0.09, -1.93], [0.07, 0.06, -0.28], [0.62, 0.93, 0.39], [0.13, 1.2, 1.96], [-1.02, 0.42, 2.06], [-0.67, 3.11, 1.87], [0.43, -2.66, -1.42], [0.47, -2.13, -3.41], [-0.95, -1.98, -2.18], [-0.76, -0.85, 0.09], [1.46, 1.5, 0.2], [0.83, 1.3, 2.58], [-1.35, 0.48, 2.95]]}

Relaxed:
{"atoms": ["C", "S", "C", "C", "C", "O", "Br", "H", "H", "H", "H", "H", "H", "H"],
 "positions": [[0.1, -1.85, -2.3], [0.75, -0.2, -1.98], [0.12, 0.06, -0.38], [0.62, 0.97, 0.47], [0.02, 1.23, 1.79], [-1.01, 0.35, 2.06], [-0.66, 3.12, 1.83], [0.5, -2.57, -1.58], [0.42, -2.12, -3.3], [-0.99, -1.84, -2.26], [-0.74, -0.54, -0.09], [1.47, 1.57, 0.21], [0.76, 1.26, 2.59], [-1.36, 0.55, 2.93]]}